# Enthalpies of isomers, calculated (isolated molecules, 298.15 K)

## C9H17Cl (±1.9 kJ/mol)

isomer: enthalpy above the lowest of these (kJ/mol)
CC(C)[C@H]1CCC[C@@H](Cl)C1: 0
CC(C)[C@@H]1CC[C@@H](Cl)CC1: 0
CC(C)[C@H]1CCCC[C@H]1Cl: 1
CC[C@@H]1CC[C@@H](CCl)CC1: 7
CC(C)(C)[C@H]1CC[C@H](Cl)C1: 15
CC(C)(C)[C@H]1CCC[C@@H]1Cl: 17
C=C[C@H](Cl)CCC(C)(C)C: 80
C=CC[C@H](Cl)CCC(C)C: 85
C=CCC[C@H](CCl)C(C)C: 98
CC[C@H](Cl)CCC1CCC1: 104
CC(C)CC[C@H](Cl)C1CC1: 108
CC(C)[C@H](Cl)CCC1CC1: 108

## C9H13BrN4 (±1 kJ/mol)

Brc1nnn(CC[C@H]2C[C@@H]3CC[C@@H]32)n1: 0
Brc1nnn(CC[C@H]2C[C@H]3CC[C@@H]23)n1: 0

## C13H17NO2 (±1.1 kJ/mol)

CN(/C=C/CC(=O)O)CCc1ccccc1: 0
CN(/C=C\CC(=O)O)CCc1ccccc1: 18

## C10H9NO5S (±3 kJ/mol)

C#Cc1cc(C(=O)O)c(OC)cc1S(N)(=O)=O: 0
O=C(O)COC(=S)Cc1ccc([N+](=O)[O-])cc1: 80

## C10H18N2O2Si (±1 kJ/mol)

CC(C)C[Si](C)(C)c1ncc(/C=N\O)o1: 0
CC(C)C[Si](C)(C)c1ncc(/C=N/O)o1: 4

## C2H4OS (±0.6 kJ/mol)

O/C=C\S: 0
O/C=C/S: 19